**Vibrations of CC(C)c1nccc([C@H](O)F)c1S(=O)(=O)CN, C10H15FN2O3S, calculated (gas phase, harmonic)**

Frequencies (harmonic, cm-1): 39, 51, 68, 97, 109, 115, 141, 184, 188, 218, 229, 238, 252, 268, 279, 289, 299, 310, 371, 389, 416, 432, 494, 511, 529, 554, 609, 629, 672, 688, 706, 732, 807, 815, 856, 863, 874, 883, 939, 952, 981, 995, 1004, 1050, 1093, 1138, 1141, 1148, 1153, 1180, 1186, 1205, 1228, 1271, 1293, 1318, 1320, 1338, 1352, 1365, 1395, 1398, 1407, 1414, 1437, 1468, 1483, 1493, 1497, 1498, 1509, 1522, 1602, 1614, 1675, 3038, 3040, 3074, 3106, 3109, 3114, 3127, 3134, 3146, 3155, 3174, 3200, 3514, 3604, 3654
Zero-point energy: 160.8 kcal/mol
Entropy at 298.15 K (vibrations below 60 cm^-1 counted as 60): 550.0 J/(mol K)
Rotational constants (GHz): 0.546, 0.426, 0.288